## Calculated conformers of COC(=O)n1ccc(N(CO)[C@@H]2CCCCS2)n1 (gas phase, atoms numbered as in the SMILES, hydrogens last, from a machine-learned potential, ±0.1 kcal/mol)

| conformer | shape | ΔE (kcal/mol) |
| --- | --- | --- |
| 1 | C1-O2-C3-O4 0°; O2-C3-N5-C6 179°; C7-C8-N9-C10 174°; C8-N9-C10-O11 65°; N9-C10-O11-H26 -69°; hydrogen bond O11-H···N18 2.17 Å | 0.00 |
| 2 | C1-O2-C3-O4 0°; O2-C3-N5-C6 180°; C7-C8-N9-C10 -171°; C8-N9-C10-O11 -70°; N9-C10-O11-H26 71°; hydrogen bond O11-H···N18 2.21 Å | 0.34 |
| 3 | C1-O2-C3-O4 0°; O2-C3-N5-C6 -178°; C7-C8-N9-C10 -49°; C8-N9-C10-O11 113°; N9-C10-O11-H26 75°; N9 on C12 axial | 0.46 |
| 4 | C1-O2-C3-O4 0°; O2-C3-N5-C6 -1°; C7-C8-N9-C10 177°; C8-N9-C10-O11 66°; N9-C10-O11-H26 -71°; hydrogen bond O11-H···N18 2.21 Å | 0.61 |
| 5 | C1-O2-C3-O4 0°; O2-C3-N5-C6 180°; C7-C8-N9-C10 -10°; C8-N9-C10-O11 -63°; N9-C10-O11-H26 -62° | 0.68 |